**Bond lengths and angles (computed, gas phase, atoms numbered as in the SMILES, hydrogens last)**

CC(=O)Nc1cc(CBr)n(C(=O)O)c1C:

bond: length (Å)
C1-C2: 1.509
C2=O3: 1.215
C2-N4: 1.369
N4-C5: 1.398
C5:C6: 1.427
C6:C7: 1.363
C7-C8: 1.472
C8-Br9: 1.971
C7:N10: 1.402
N10-C11: 1.387
C11=O12: 1.202
C11-O13: 1.341
N10:C14: 1.404
C14-C15: 1.489
C14:C5: 1.368

angle: value (degrees)
C1-C2-O3: 122.2
C1-C2-N4: 114.5
O3-C2-N4: 123.3
C2-N4-C5: 125.9
N4-C5-C6: 127.1
N4-C5-C14: 124.1
C6-C5-C14: 108.9
C5-C6-C7: 107.7
C6-C7-C8: 125.5
C6-C7-N10: 107.7
C8-C7-N10: 126.5
C7-C8-Br9: 111.9
C7-N10-C11: 128.5
C7-N10-C14: 109.0

CC(=O)Nc1cc(CNc2nnno2)cc(Cl)c1NOCN:

bond: length (Å)
C1-C2: 1.510
C2=O3: 1.217
C2-N4: 1.372
N4-C5: 1.392
C5:C6: 1.397
C6:C7: 1.390
C7-C8: 1.506
C8-N9: 1.456
N9-C10: 1.341
C10:N11: 1.316
N11:N12: 1.362
N12:N13: 1.241
N13:O14: 1.472
C7:C15: 1.390
C15:C16: 1.385
C16-Cl17: 1.735
C16:C18: 1.394
C18-N19: 1.416
N19-O20: 1.453
O20-C21: 1.414
C21-N22: 1.444
C18:C5: 1.407
O14:C10: 1.317

angle: value (degrees)
C1-C2-O3: 121.6
C1-C2-N4: 113.9
O3-C2-N4: 124.5
C2-N4-C5: 127.1
N4-C5-C6: 123.4
N4-C5-C18: 117.1
C6-C5-C18: 119.4
C5-C6-C7: 120.5
C6-C7-C8: 119.2
C6-C7-C15: 120.6
C8-C7-C15: 120.2
C7-C8-N9: 110.5
C8-N9-C10: 122.1
N9-C10-N11: 125.9

CC(=O)Nc1cc(CO[C@@H]2C[C@@H](NO)O2)ncn1:

bond: length (Å)
C1-C2: 1.508
C2=O3: 1.213
C2-N4: 1.378
N4-C5: 1.389
C5:C6: 1.393
C6:C7: 1.385
C7-C8: 1.507
C8-O9: 1.414
O9-C10: 1.389
C10-C11: 1.520
C11-C12: 1.528
C12-N13: 1.430
N13-O14: 1.434
C12-O15: 1.446
C7:N16: 1.340
N16:C17: 1.328
C17:N18: 1.331
N18:C5: 1.335
O15-C10: 1.437

angle: value (degrees)
C1-C2-O3: 123.0
C1-C2-N4: 113.5
O3-C2-N4: 123.5
C2-N4-C5: 128.4
N4-C5-C6: 124.3
N4-C5-N18: 113.2
C6-C5-N18: 122.5
C5-C6-C7: 115.8
C6-C7-C8: 122.1
C6-C7-N16: 122.9
C8-C7-N16: 115.1
C7-C8-O9: 113.4
C8-O9-C10: 112.7
O9-C10-C11: 112.2

CC(=O)Nc1cc(CO[C@@H]2C[C@H](NO)O2)ncn1:

bond: length (Å)
C1-C2: 1.507
C2=O3: 1.216
C2-N4: 1.368
N4-C5: 1.394
C5:C6: 1.394
C6:C7: 1.386
C7-C8: 1.507
C8-O9: 1.410
O9-C10: 1.388
C10-C11: 1.524
C11-C12: 1.529
C12-N13: 1.433
N13-O14: 1.426
C12-O15: 1.444
C7:N16: 1.341
N16:C17: 1.326
C17:N18: 1.329
N18:C5: 1.335
O15-C10: 1.432

angle: value (degrees)
C1-C2-O3: 122.8
C1-C2-N4: 114.1
O3-C2-N4: 123.1
C2-N4-C5: 129.1
N4-C5-C6: 124.9
N4-C5-N18: 112.1
C6-C5-N18: 122.9
C5-C6-C7: 115.2
C6-C7-C8: 123.6
C6-C7-N16: 123.1
C8-C7-N16: 113.3
C7-C8-O9: 114.9
C8-O9-C10: 115.2
O9-C10-C11: 112.0